## Geometry and vibrations, calculated (isolated molecules, Å, at the energy minimum)

### C[S@](=O)C1=CCC[C@@H]1C(C)(C)C, C10H18OS

30
C[S@](=O)C1=CCC[C@@H]1C(C)(C)C C10H18OS
H -0.8047 2.6824 1.3137
H 3.2409 -1.1977 -0.1781
H -1.1878 2.1854 -1.6301
C 0.7651 0.4802 -1.8093
C 2.1002 -0.2652 -1.9279
O 0.6864 -0.6672 2.8539
H 0.5744 2.4882 0.2387
H 0.4580 -3.4169 0.6128
C -1.7775 1.5719 -0.9503
C 0.0906 -2.8161 1.4428
C -0.1196 1.9495 0.8850
H -2.5727 0.8911 1.4925
C -0.9130 0.8944 0.1170
H 0.1673 0.4245 -2.7162
S 1.2806 -1.5069 1.7852
H 0.4406 1.4943 1.7010
H -1.3099 -0.2550 1.9225
H -2.5121 2.2193 -0.4709
C 0.0236 -0.1175 -0.5872
C -1.8537 0.1780 1.0858
H -2.4199 -0.6025 0.5708
H 0.0333 -3.4156 2.3482
H -0.8813 -2.3860 1.2176
H 2.9128 0.3687 -2.2813
H 2.0326 -1.1118 -2.6170
H -0.6088 -0.9487 -0.9266
H -2.3195 0.8311 -1.5421
C 1.1920 -0.7121 0.1965
C 2.3124 -0.7720 -0.5347
H 0.9693 1.5322 -1.6125

Harmonic vibrations (cm^-1): 78, 93, 121, 150, 159, 196, 214, 242, 266, 274, 286, 298, 320, 339, 347, 380, 405, 428, 454, 508, 570, 646, 694, 764, 823, 837, 886, 922, 950, 953, 954, 956, 967, 971, 998, 1020, 1047, 1057, 1077, 1102, 1113, 1171, 1224, 1243, 1258, 1275, 1286, 1321, 1326, 1328, 1340, 1364, 1401, 1406, 1433, 1456, 1474, 1482, 1488, 1492, 1499, 1509, 1515, 1520, 1539, 1640, 2980, 3016, 3025, 3027, 3030, 3050, 3066, 3086, 3088, 3097, 3100, 3114, 3121, 3124, 3135, 3152, 3167, 3191
Zero-point energy: 165.0 kcal/mol
Entropy at 298.15 K (vibrations below 60 cm^-1 counted as 60): 469.8 J/(mol K)
Rotational constants (GHz): 1.020, 0.760, 0.545

### O=C(/C=C/S)CF, C4H5FOS

12
O=C(/C=C/S)CF C4H5FOS
H 0.9546 -1.4979 1.4672
C 0.7214 0.0457 -0.6035
H -2.0517 -0.6322 2.4698
C -0.0058 -0.9954 1.4581
H 1.1220 1.7975 -1.7507
F -0.8726 1.5367 -1.6295
C -0.2868 -0.1588 0.4476
O 1.8100 -0.4954 -0.6191
H -1.2247 0.3716 0.3782
C 0.3916 0.9901 -1.7431
S -1.0096 -1.4020 2.8060
H 0.4516 0.4401 -2.6808

Harmonic vibrations (cm^-1): 66, 96, 122, 175, 252, 343, 358, 512, 559, 563, 815, 821, 880, 989, 1006, 1024, 1090, 1188, 1266, 1291, 1342, 1389, 1483, 1615, 1740, 2699, 3073, 3132, 3175, 3212
Zero-point energy: 51.9 kcal/mol
Entropy at 298.15 K (vibrations below 60 cm^-1 counted as 60): 373.2 J/(mol K)
Rotational constants (GHz): 4.470, 0.970, 0.801

### O=C(Oc1cc(/N=N/C2CCCCCC2)on1)[C@H]1CNCSC1, C15H22N4O3S

45
O=C(Oc1cc(/N=N/C2CCCCCC2)on1)[C@H]1CNCSC1 C15H22N4O3S
H -0.3890 5.5284 -2.7618
N 0.8076 -5.3823 4.8121
H 1.7067 -6.9738 3.7182
H 3.7023 -3.8008 2.6470
C 2.8886 -4.4763 2.8987
H -3.7114 2.6426 -3.9977
C 1.4004 0.3733 -0.6896
H 0.0902 4.1934 -0.8150
H -2.7183 6.2163 -3.3014
H -1.6084 3.8825 -0.5028
C 0.9440 -0.2970 0.4008
C 0.4683 -4.6307 3.6124
N 0.8811 1.3446 -1.5558
H -2.1765 2.2258 -4.7171
C -2.6357 2.8108 -3.9182
H 0.2577 -5.2821 2.7515
C -0.8034 2.7430 -2.1143
C 1.6142 -3.6978 3.2399
N -0.2578 1.7222 -1.2145
H -0.0074 -5.8840 5.1390
H 2.7081 -5.1305 2.0425
O 2.6473 -0.0084 -1.0063
C -1.2257 5.2835 -2.1015
C -2.3388 4.2914 -4.1690
C 2.0473 -1.1223 0.7107
H -3.3445 4.8957 -2.3432
H -1.3131 6.1127 -1.3969
H -0.4293 -4.0473 3.8064
O 0.1607 -2.8480 1.4987
C -2.4917 5.2073 -2.9534
H -2.9926 4.6343 -4.9720
C 1.8879 -6.3203 4.5821
N 3.0611 -0.9694 -0.1032
H 1.8331 -3.0416 4.0854
H -1.3195 4.4020 -4.5479
O 2.2309 -1.9743 1.7577
H -2.1685 1.1673 -2.6271
S 3.4482 -5.4587 4.3042
H -0.1229 2.8565 -2.9637
C 1.2071 -2.8277 2.0793
H 2.0356 -6.9370 5.4657
H -2.9036 2.5097 -1.7888
H -0.0138 -0.2243 0.8755
C -2.1812 2.2568 -2.5671
C -0.8758 4.0345 -1.2994

Harmonic vibrations (cm^-1): 8, 16, 24, 34, 41, 53, 64, 91, 104, 140, 143, 169, 190, 202, 217, 258, 273, 306, 326, 329, 363, 368, 380, 396, 411, 425, 451, 474, 496, 507, 527, 596, 648, 672, 686, 699, 710, 743, 761, 784, 802, 806, 816, 848, 858, 863, 880, 897, 901, 905, 942, 975, 977, 983, 1000, 1018, 1032, 1035, 1051, 1067, 1080, 1087, 1092, 1130, 1140, 1149, 1153, 1154, 1177, 1186, 1215, 1231, 1238, 1255, 1272, 1276, 1290, 1306, 1312, 1313, 1315, 1339, 1345, 1346, 1349, 1375, 1390, 1392, 1396, 1405, 1413, 1416, 1469, 1472, 1479, 1484, 1488, 1490, 1494, 1495, 1499, 1506, 1510, 1516, 1566, 1630, 1820, 2959, 2964, 3021, 3023, 3025, 3028, 3032, 3035, 3037, 3044, 3063, 3065, 3069, 3073, 3079, 3080, 3091, 3109, 3116, 3132, 3316, 3532
Zero-point energy: 234.6 kcal/mol
Entropy at 298.15 K (vibrations below 60 cm^-1 counted as 60): 648.4 J/(mol K)
Rotational constants (GHz): 0.773, 0.064, 0.061